**Calculated bond dissociation enthalpy by substituent (gas phase, 298.15 K, ±0.03 eV)**

| substituent | molecule | product | bond dissociation enthalpy (eV) |
| --- | --- | --- | --- |
| trimethylsilyl | CC(=O)CB[Si](C)(C)C | CC(=O)[CH]B[Si](C)(C)C + [H] | 3.845 |
| 2-thienyl | CC(=O)CBc1cccs1 | CC(=O)[CH]Bc1cccs1 + [H] | 3.920 |
| ethynyl | C#CBCC(C)=O | C#CB[CH]C(C)=O + [H] | 3.948 |
| H | BCC(C)=O | B[CH]C(C)=O + [H] | 3.955 |
| difluoromethyl | CC(=O)CBC(F)F | CC(=O)[CH]BC(F)F + [H] | 3.978 |
| propargyl | C#CCBCC(C)=O | C#CCB[CH]C(C)=O + [H] | 3.982 |
| chloromethyl | CC(=O)CBCCl | CC(=O)[CH]BCCl + [H] | 3.988 |

| substituent | molecule | product | bond dissociation enthalpy (eV) |
| --- | --- | --- | --- |
| methylthio | CSCOc1cccc(C(F)(F)F)c1 | CSCOc1[c]c(C(F)(F)F)ccc1 + [H] | 4.894 |
| mercapto | FC(F)(F)c1cccc(OCS)c1 | FC(F)(F)c1[c]c(OCS)ccc1 + [H] | 4.902 |
| phenyl | FC(F)(F)c1cccc(OCc2ccccc2)c1 | FC(F)(F)c1[c]c(OCc2ccccc2)ccc1 + [H] | 4.921 |
| dimethylamino | CN(C)COc1cccc(C(F)(F)F)c1 | CN(C)COc1[c]c(C(F)(F)F)ccc1 + [H] | 4.926 |
| carboxy | O=C(O)COc1cccc(C(F)(F)F)c1 | O=C(O)COc1[c]c(C(F)(F)F)ccc1 + [H] | 4.929 |
| methoxycarbonyl | COC(=O)COc1cccc(C(F)(F)F)c1 | COC(=O)COc1[c]c(C(F)(F)F)ccc1 + [H] | 4.931 |
| amino | NCOc1cccc(C(F)(F)F)c1 | NCOc1[c]c(C(F)(F)F)ccc1 + [H] | 4.931 |
| cyclopropyl | FC(F)(F)c1cccc(OCC2CC2)c1 | FC(F)(F)c1[c]c(OCC2CC2)ccc1 + [H] | 4.940 |
| ethyl | CCCOc1cccc(C(F)(F)F)c1 | CCCOc1[c]c(C(F)(F)F)ccc1 + [H] | 4.944 |
| methyl | CCOc1cccc(C(F)(F)F)c1 | CCOc1[c]c(C(F)(F)F)ccc1 + [H] | 4.945 |
| nitro | O=[N+]([O-])COc1cccc(C(F)(F)F)c1 | O=[N+]([O-])COc1[c]c(C(F)(F)F)ccc1 + [H] | 4.946 |
| H | COc1cccc(C(F)(F)F)c1 | COc1[c]c(C(F)(F)F)ccc1 + [H] | 4.947 |
| vinyl | C=CCOc1cccc(C(F)(F)F)c1 | C=CCOc1[c]c(C(F)(F)F)ccc1 + [H] | 4.947 |
| isopropyl | CC(C)COc1cccc(C(F)(F)F)c1 | CC(C)COc1[c]c(C(F)(F)F)ccc1 + [H] | 4.947 |
| cyano | N#CCOc1cccc(C(F)(F)F)c1 | N#CCOc1[c]c(C(F)(F)F)ccc1 + [H] | 4.948 |
| tert-butyl | CC(C)(C)COc1cccc(C(F)(F)F)c1 | CC(C)(C)COc1[c]c(C(F)(F)F)ccc1 + [H] | 4.948 |
| ethynyl | C#CCOc1cccc(C(F)(F)F)c1 | C#CCOc1[c]c(C(F)(F)F)ccc1 + [H] | 4.949 |
| aminomethyl | NCCOc1cccc(C(F)(F)F)c1 | NCCOc1[c]c(C(F)(F)F)ccc1 + [H] | 4.950 |
| trifluoromethyl | FC(F)(F)COc1cccc(C(F)(F)F)c1 | FC(F)(F)COc1[c]c(C(F)(F)F)ccc1 + [H] | 4.952 |
| hydroxymethyl | OCCOc1cccc(C(F)(F)F)c1 | OCCOc1[c]c(C(F)(F)F)ccc1 + [H] | 4.952 |
| bromo | FC(F)(F)c1cccc(OCBr)c1 | FC(F)(F)c1[c]c(OCBr)ccc1 + [H] | 4.955 |
| formyl | O=CCOc1cccc(C(F)(F)F)c1 | O=CCOc1[c]c(C(F)(F)F)ccc1 + [H] | 4.955 |
| acetyl | CC(=O)COc1cccc(C(F)(F)F)c1 | CC(=O)COc1[c]c(C(F)(F)F)ccc1 + [H] | 4.959 |
| chloro | FC(F)(F)c1cccc(OCCl)c1 | FC(F)(F)c1[c]c(OCCl)ccc1 + [H] | 4.960 |
| carbamoyl | NC(=O)COc1cccc(C(F)(F)F)c1 | NC(=O)COc1[c]c(C(F)(F)F)ccc1 + [H] | 4.964 |
| acetoxy | CC(=O)OCOc1cccc(C(F)(F)F)c1 | CC(=O)OCOc1[c]c(C(F)(F)F)ccc1 + [H] | 4.966 |
| methoxy | COCOc1cccc(C(F)(F)F)c1 | COCOc1[c]c(C(F)(F)F)ccc1 + [H] | 4.974 |
| methylsulfonyl | CS(=O)(=O)COc1cccc(C(F)(F)F)c1 | CS(=O)(=O)COc1[c]c(C(F)(F)F)ccc1 + [H] | 4.975 |
| hydroxy | OCOc1cccc(C(F)(F)F)c1 | OCOc1[c]c(C(F)(F)F)ccc1 + [H] | 4.978 |
| acetamido | CC(=O)NCOc1cccc(C(F)(F)F)c1 | CC(=O)NCOc1[c]c(C(F)(F)F)ccc1 + [H] | 4.982 |
| fluoro | FCOc1cccc(C(F)(F)F)c1 | FCOc1[c]c(C(F)(F)F)ccc1 + [H] | 4.983 |

| substituent | molecule | product | bond dissociation enthalpy (eV) |
| --- | --- | --- | --- |
| tert-butyl | CN(C)CC(=O)Nc1cccc(C(C)(C)C)c1 | CN(C)CC(=O)[N]c1cccc(C(C)(C)C)c1 + [H] | 4.347 |
| aminomethyl | CN(C)CC(=O)Nc1cccc(CN)c1 | CN(C)CC(=O)[N]c1cccc(CN)c1 + [H] | 4.360 |
| methoxy | COc1cccc(NC(=O)CN(C)C)c1 | COc1cccc([N]C(=O)CN(C)C)c1 + [H] | 4.363 |
| isopropyl | CC(C)c1cccc(NC(=O)CN(C)C)c1 | CC(C)c1cccc([N]C(=O)CN(C)C)c1 + [H] | 4.365 |
| ethyl | CCc1cccc(NC(=O)CN(C)C)c1 | CCc1cccc([N]C(=O)CN(C)C)c1 + [H] | 4.370 |
| methylthio | CSc1cccc(NC(=O)CN(C)C)c1 | CSc1cccc([N]C(=O)CN(C)C)c1 + [H] | 4.371 |
| dimethylamino | CN(C)CC(=O)Nc1cccc(N(C)C)c1 | CN(C)CC(=O)[N]c1cccc(N(C)C)c1 + [H] | 4.371 |
| amino | CN(C)CC(=O)Nc1cccc(N)c1 | CN(C)CC(=O)[N]c1cccc(N)c1 + [H] | 4.371 |
| methyl | Cc1cccc(NC(=O)CN(C)C)c1 | Cc1cccc([N]C(=O)CN(C)C)c1 + [H] | 4.381 |
| vinyl | C=Cc1cccc(NC(=O)CN(C)C)c1 | C=Cc1cccc([N]C(=O)CN(C)C)c1 + [H] | 4.383 |
| hydroxymethyl | CN(C)CC(=O)Nc1cccc(CO)c1 | CN(C)CC(=O)[N]c1cccc(CO)c1 + [H] | 4.391 |
| acetoxy | CC(=O)Oc1cccc(NC(=O)CN(C)C)c1 | CC(=O)Oc1cccc([N]C(=O)CN(C)C)c1 + [H] | 4.395 |
| cyclopropyl | CN(C)CC(=O)Nc1cccc(C2CC2)c1 | CN(C)CC(=O)[N]c1cccc(C2CC2)c1 + [H] | 4.407 |
| carbamoyl | CN(C)CC(=O)Nc1cccc(C(N)=O)c1 | CN(C)CC(=O)[N]c1cccc(C(N)=O)c1 + [H] | 4.407 |
| ethynyl | C#Cc1cccc(NC(=O)CN(C)C)c1 | C#Cc1cccc([N]C(=O)CN(C)C)c1 + [H] | 4.410 |
| acetamido | CC(=O)Nc1cccc(NC(=O)CN(C)C)c1 | CC(=O)Nc1cccc([N]C(=O)CN(C)C)c1 + [H] | 4.411 |
| fluoro | CN(C)CC(=O)Nc1cccc(F)c1 | CN(C)CC(=O)[N]c1cccc(F)c1 + [H] | 4.418 |
| mercapto | CN(C)CC(=O)Nc1cccc(S)c1 | CN(C)CC(=O)[N]c1cccc(S)c1 + [H] | 4.418 |
| H | CN(C)CC(=O)Nc1ccccc1 | CN(C)CC(=O)[N]c1ccccc1 + [H] | 4.426 |
| carboxy | CN(C)CC(=O)Nc1cccc(C(=O)O)c1 | CN(C)CC(=O)[N]c1cccc(C(=O)O)c1 + [H] | 4.439 |
| hydroxy | CN(C)CC(=O)Nc1cccc(O)c1 | CN(C)CC(=O)[N]c1cccc(O)c1 + [H] | 4.439 |
| methoxycarbonyl | COC(=O)c1cccc(NC(=O)CN(C)C)c1 | COC(=O)c1cccc([N]C(=O)CN(C)C)c1 + [H] | 4.445 |
| trifluoromethyl | CN(C)CC(=O)Nc1cccc(C(F)(F)F)c1 | CN(C)CC(=O)[N]c1cccc(C(F)(F)F)c1 + [H] | 4.451 |
| acetyl | CC(=O)c1cccc(NC(=O)CN(C)C)c1 | CC(=O)c1cccc([N]C(=O)CN(C)C)c1 + [H] | 4.468 |
| chloro | CN(C)CC(=O)Nc1cccc(Cl)c1 | CN(C)CC(=O)[N]c1cccc(Cl)c1 + [H] | 4.469 |
| bromo | CN(C)CC(=O)Nc1cccc(Br)c1 | CN(C)CC(=O)[N]c1cccc(Br)c1 + [H] | 4.471 |
| methylsulfonyl | CN(C)CC(=O)Nc1cccc(S(C)(=O)=O)c1 | CN(C)CC(=O)[N]c1cccc(S(C)(=O)=O)c1 + [H] | 4.475 |
| nitro | CN(C)CC(=O)Nc1cccc([N+](=O)[O-])c1 | CN(C)CC(=O)[N]c1cccc([N+](=O)[O-])c1 + [H] | 4.479 |
| cyano | CN(C)CC(=O)Nc1cccc(C#N)c1 | CN(C)CC(=O)[N]c1cccc(C#N)c1 + [H] | 4.493 |
| formyl | CN(C)CC(=O)Nc1cccc(C=O)c1 | CN(C)CC(=O)[N]c1cccc(C=O)c1 + [H] | 4.494 |